Calculated reaction energies (isolated molecules, 298.15 K, ±2 kJ/mol):

{"reaction": "C#CCC1CCCO1 + C → C#CC + CC1CCCO1", "delta_h_kj_per_mol": 8.8}
{"reaction": "C#CCC1CCCO1 + ClCl → C#CCC1CC(Cl)CO1 + Cl", "delta_h_kj_per_mol": -126.5}
{"reaction": "C#CCC1CCCO1 + C → C#C + CCC1CCCO1", "delta_h_kj_per_mol": 29.8}
{"reaction": "C#CCC1CCCO1 + [H][H] → C=CCC1CCCO1", "delta_h_kj_per_mol": -166.9}
{"reaction": "C1CC(C2CCCO2)C1 + [H][H] → CCCCC1CCCO1", "delta_h_kj_per_mol": -140.4}
{"reaction": "C1CC(C2CCCO2)C1 + ClCl → ClC1(C2CCCO2)CCC1 + Cl", "delta_h_kj_per_mol": -141.1}
{"reaction": "C1CC(C2CCCO2)C1 + [H][H] → CCC(C)C1CCCO1", "delta_h_kj_per_mol": -144.0}
{"reaction": "C1CC(C2CCCO2)C1 + ClCl → ClC1CCC(C2CCC2)O1 + Cl", "delta_h_kj_per_mol": -149.7}
{"reaction": "C1COC(C2CC2)C1 + [H][H] → CCCC1CCCO1", "delta_h_kj_per_mol": -151.4}
{"reaction": "C1COC(C2CC2)C1 + ClCl → ClC1CCOC1C1CC1 + Cl", "delta_h_kj_per_mol": -127.6}
{"reaction": "C1COC(C2CC2)C1 + ClCl → ClC1CCC(C2CC2)O1 + Cl", "delta_h_kj_per_mol": -150.0}
{"reaction": "C1COC(C2CC2)C1 + [H][H] → CC(C)C1CCCO1", "delta_h_kj_per_mol": -158.7}